Isomers, calculated (isolated molecules, 298.15 K)

C8H14O3 (±0.009 eV):

{"isomer": "O=C(O)[C@H]1CC[C@@H](CO)CC1", "enthalpy_above_the_lowest_of_these_ev": 0.018}
{"isomer": "O=C(O)[C@H]1CC[C@H](CO)CC1", "enthalpy_above_the_lowest_of_these_ev": 0.000}

C7H9F (±0.008 eV):

{"isomer": "C#CC[C@@H]1CC[C@@H]1F", "enthalpy_above_the_lowest_of_these_ev": 0.103}
{"isomer": "C#CC[C@@H]1CC[C@H]1F", "enthalpy_above_the_lowest_of_these_ev": 0.000}

C7H12S (±0.008 eV):

{"isomer": "CSC/C=C/C1CC1", "enthalpy_above_the_lowest_of_these_ev": 0.011}
{"isomer": "CSC/C=C\\C1CC1", "enthalpy_above_the_lowest_of_these_ev": 0.000}

C8H9NO2 (±0.02 eV):

{"isomer": "C(=N\\C[C@@H]1CO1)/c1ccco1", "enthalpy_above_the_lowest_of_these_ev": 1.624}
{"isomer": "COc1ccc(/C=N/O)cc1", "enthalpy_above_the_lowest_of_these_ev": 1.069}
{"isomer": "OC/N=C/Oc1ccccc1", "enthalpy_above_the_lowest_of_these_ev": 0.000}